## Computed conformers of C#CCc1ccnc([C@@H]2CO2)n1 (isolated molecules, atoms numbered as in the SMILES, hydrogens last, machine-learned potential, ±0.4 kJ/mol)

conformer,shape,relative energy (kJ/mol)
1,C2-C3-C4-C5 1°; N7-C8-C9-C10 -153°,0.0
2,C2-C3-C4-C5 0°; N7-C8-C9-C10 24°,0.3